Bond dissociation enthalpy by substituent (computed, gas phase, 298.15 K, from a machine-learned potential, ±0.02 eV)

substituent,molecule,product,bond dissociation enthalpy (eV)
H,N#CCNCC(=O)O,N#CC[N]CC(=O)O + [H],4.266
4-cyanophenyl,N#CCNC(C(=O)O)c1ccc(C#N)cc1,N#CC[N]C(C(=O)O)c1ccc(C#N)cc1 + [H],4.272
fluoromethyl,N#CCNC(CF)C(=O)O,N#CC[N]C(CF)C(=O)O + [H],4.261
carbamoyl,N#CCNC(C(N)=O)C(=O)O,N#CC[N]C(C(N)=O)C(=O)O + [H],4.259
aminomethyl,N#CCNC(CN)C(=O)O,N#CC[N]C(CN)C(=O)O + [H],4.258
methylthio,CSC(NCC#N)C(=O)O,CSC([N]CC#N)C(=O)O + [H],4.254